Calculated deprotonation enthalpies of O=C(O)c1ccccc1[N+](=O)[O-] (gas phase, 298.15 K, machine-learned potential, ±0.02 eV):

ion formed	atom	deprotonation enthalpy (eV)
O=C([O-])c1ccccc1[N+](=O)[O-]	O	14.359